A relaxed molecule, calculated positions (Å). Atoms in no particular order

H1: at (-1.202, -0.487, -2.995)
H2: at (2.453, 0.296, 2.522)
H3: at (-0.530, 0.616, 2.518)
H4: at (1.257, -0.852, 3.174)
C5: at (0.043, 0.891, 1.625)
C6: at (-0.124, 1.616, -0.747)
H7: at (0.565, 1.244, -2.690)
H8: at (-2.491, -0.274, 0.943)
H9: at (2.385, -1.370, 1.900)
O10: at (0.487, -2.262, -3.071)
C11: at (-0.901, 1.187, 0.461)
H12: at (-1.528, 2.020, 0.796)
O13: at (0.887, -0.178, 1.254)
C14: at (-1.681, -0.732, -0.929)
C15: at (0.352, -1.562, -2.105)
C16: at (-0.700, -0.446, -2.029)
H17: at (0.645, 1.775, 1.861)
O18: at (1.120, -1.718, -1.021)
H19: at (0.401, 2.562, -0.683)
H20: at (-2.324, -1.593, -1.064)
C21: at (-0.030, 0.887, -1.859)
C22: at (-1.772, -0.001, 0.180)
H23: at (0.896, -1.082, -0.317)
C24: at (1.794, -0.539, 2.275)

Bonds of each atom but hydrogen, with their lengths:
C5: H3 1.096, C11 1.528, O13 1.412, H17 1.095
C6: C11 1.499, H19 1.084, C21 1.333
O10: C15 1.201
C11: C5 1.528, C6 1.499, H12 1.095, C22 1.500
O13: C5 1.412, C24 1.413
C14: C16 1.501, H20 1.083, C22 1.331
C15: O10 1.201, C16 1.536, O18 1.338
C16: H1 1.089, C14 1.501, C15 1.536, C21 1.502
O18: C15 1.338, H23 0.975
C21: C6 1.333, H7 1.083, C16 1.502
C22: H8 1.083, C11 1.500, C14 1.331
C24: H2 1.092, H4 1.093, H9 1.086, O13 1.413

Double bonds: C6=C21, O10=C15, C14=C22

SMILES: COC[C@H]1C=C[C@@H](C(=O)O)C=C1

Atoms in the order of the SMILES: C24, O13, C5, C11, C6, C21, C16, C15, O10, O18, C14, C22